Conformers (calculated, gas phase, atoms numbered as in the SMILES, hydrogens last, from a machine-learned potential, ±0.1 kcal/mol)

**COc1ccc([C@H](O)/C=C/C(=O)C(C)=O)cc1**

conformer	shape	ΔE (kcal/mol)
1	C1-O2-C3-C4 -1°; C5-C6-C7-O8 -124°; C6-C7-O8-H24 45°; C6-C7-C9-C10 116°; C9-C10-C11-O12 -2°	0.00
2	C1-O2-C3-C4 -180°; C5-C6-C7-O8 -123°; C6-C7-O8-H24 46°; C6-C7-C9-C10 119°; C9-C10-C11-O12 -1°	0.10
3	C1-O2-C3-C4 180°; C5-C6-C7-O8 48°; C6-C7-O8-H24 53°; C6-C7-C9-C10 -15°; C9-C10-C11-O12 4°	0.97
4	C1-O2-C3-C4 0°; C5-C6-C7-O8 -155°; C6-C7-O8-H24 -176°; C6-C7-C9-C10 -117°; C9-C10-C11-O12 1°	1.11

**COc1ccc([C@H](O)/C=C\C(=O)C(C)=O)cc1**

conformer	shape	ΔE (kcal/mol)
1	C1-O2-C3-C4 0°; C5-C6-C7-O8 12°; C6-C7-O8-H24 165°; C6-C7-C9-C10 -166°; C9-C10-C11-O12 -16°; hydrogen bond O8-H···O12 2.01 Å	0.00
2	C1-O2-C3-C4 -180°; C5-C6-C7-O8 -140°; C6-C7-O8-H24 55°; C6-C7-C9-C10 -96°; C9-C10-C11-O12 13°	0.00
3	C1-O2-C3-C4 0°; C5-C6-C7-O8 13°; C6-C7-O8-H24 165°; C6-C7-C9-C10 -163°; C9-C10-C11-O12 -19°; hydrogen bond O8-H···O12 2.04 Å	0.00
4	C1-O2-C3-C4 0°; C5-C6-C7-O8 -17°; C6-C7-O8-H24 -74°; C6-C7-C9-C10 35°; C9-C10-C11-O12 -142°; hydrogen bond O8-H···O15 1.97 Å	0.45
5	C1-O2-C3-C4 0°; C5-C6-C7-O8 -121°; C6-C7-O8-H24 -72°; C6-C7-C9-C10 103°; C9-C10-C11-O12 -15°; hydrogen bond O8-H···O12 1.82 Å	1.01